A distorted molecule, computed positions (Å) and forces (eV/Å, ±0.009). Atoms in the order of the SMILES, hydrogens last

N#C[C@H](CB(O)O)c1ccccc1:

Energy above the relaxed shape: 2.375 eV

23
positions, forces
N -2.338 1.865 -2.456 7.014 -3.142 4.816
C -1.345 1.434 -1.783 -9.705 4.242 -6.741
C -0.236 0.991 -1.112 3.889 -0.494 3.685
C 0.568 -0.104 -1.892 -0.394 2.776 -2.304
B 1.985 -0.425 -1.387 1.644 3.442 2.909
O 2.776 0.661 -0.730 -7.668 0.190 -3.472
O 2.542 -1.623 -1.314 1.526 0.250 0.350
C -0.609 0.414 0.273 1.703 0.628 0.464
C 0.212 0.684 1.391 -0.635 -0.013 0.143
C -0.114 0.103 2.639 -1.601 -0.673 -0.350
C -1.309 -0.767 2.784 3.478 3.548 -2.868
C -2.049 -0.902 1.595 -0.732 -2.825 5.075
C -1.664 -0.446 0.438 -0.144 1.801 -5.000
H 0.422 1.908 -0.834 -0.795 -1.469 -0.870
H -0.099 -0.934 -2.033 -0.116 -0.505 -0.189
H 0.713 0.432 -2.924 -0.155 -1.295 1.318
H 3.548 0.324 -0.519 5.887 -2.425 1.708
H 2.010 -2.263 -1.713 -1.058 -1.726 -0.816
H 1.051 1.395 1.291 -0.467 -0.592 0.147
H 0.501 0.414 3.483 -0.249 -0.462 -0.020
H -1.489 -1.140 3.732 -0.825 -0.857 1.351
H -2.880 -1.563 1.650 -0.787 -0.279 -0.078
H -2.269 -0.615 -0.476 0.192 -0.120 0.743